Calculated conformers of O=CC[C@H]([SiH3])CCC(=O)O (isolated molecules, atoms numbered as in the SMILES, hydrogens last, ±0.004 eV)

conformer,shape,ΔE (eV)
1,O1-C2-C3-C4 10°; C2-C3-C4-Si5 -156°; C3-C4-C6-C7 -70°; C4-C6-C7-C8 84°; C6-C7-C8-O9 2°,0.000
2,O1-C2-C3-C4 -12°; C2-C3-C4-Si5 51°; C3-C4-C6-C7 69°; C4-C6-C7-C8 -83°; C6-C7-C8-O9 1°,0.018
3,O1-C2-C3-C4 7°; C2-C3-C4-Si5 -163°; C3-C4-C6-C7 -163°; C4-C6-C7-C8 -179°; C6-C7-C8-O9 7°,0.036
4,O1-C2-C3-C4 -2°; C2-C3-C4-Si5 -73°; C3-C4-C6-C7 -177°; C4-C6-C7-C8 66°; C6-C7-C8-O9 16°,0.047
5,O1-C2-C3-C4 7°; C2-C3-C4-Si5 -164°; C3-C4-C6-C7 -159°; C4-C6-C7-C8 64°; C6-C7-C8-O9 -101°,0.057